**Proton affinities of COCC=CCSC (calculated, isolated molecules, 298.15 K, ±1.9 kJ/mol)**

ion formed	atom	proton affinity (kJ/mol)
C[OH+]CC=CCSC	O	876
COCC=CC[SH+]C	S	857